**Computed conformers (gas phase, atoms numbered as in the SMILES, hydrogens last, from a machine-learned potential, ±0.1 kcal/mol)**

**CC[C@@H]1C[C@H](OC(F)(F)F)O[C@H]1OC**

conformer: shape | energy above the lowest (kcal/mol)
1: C1-C2-C3-C4 -67°; C4-C5-O6-C7 108°; C5-O6-C7-F8 62°; O11-C12-O13-C14 -66° | 0.00
2: C1-C2-C3-C4 -64°; C4-C5-O6-C7 157°; C5-O6-C7-F8 177°; O11-C12-O13-C14 -69° | 0.69
3: C1-C2-C3-C4 59°; C4-C5-O6-C7 155°; C5-O6-C7-F8 -65°; O11-C12-O13-C14 -64° | 1.14
4: C1-C2-C3-C4 -177°; C4-C5-O6-C7 154°; C5-O6-C7-F8 174°; O11-C12-O13-C14 -66° | 1.35

**CC(C)(C)c1ccc2nc(C3CC3)[nH]c2c1**

1: C1-C2-C5-C6 -60°; N9-C10-C11-C12 -38° | 0.00
2: C1-C2-C5-C6 -180°; N9-C10-C11-C12 -145° | 1.56
3: C1-C2-C5-C6 2°; N9-C10-C11-C12 62° | 2.95

**CC[C@@H]1C[C@H](NCc2ccncn2)c2c1cccc2C(F)(F)F**

1: C1-C2-C3-C4 -62°; C4-C5-N6-C7 64°; C5-N6-C7-C8 170°; N6-C7-C8-C9 -21°; C18-C19-C20-F21 -139° | 0.00
2: C1-C2-C3-C4 -62°; C4-C5-N6-C7 56°; C5-N6-C7-C8 70°; N6-C7-C8-C9 42°; C18-C19-C20-F21 103° | 0.06
3: C1-C2-C3-C4 -63°; C4-C5-N6-C7 86°; C5-N6-C7-C8 -62°; N6-C7-C8-C9 122°; C18-C19-C20-F21 -23° | 0.61
4: C1-C2-C3-C4 63°; C4-C5-N6-C7 57°; C5-N6-C7-C8 72°; N6-C7-C8-C9 43°; C18-C19-C20-F21 102° | 0.79
5: C1-C2-C3-C4 -63°; C4-C5-N6-C7 66°; C5-N6-C7-C8 56°; N6-C7-C8-C9 68°; C18-C19-C20-F21 101° | 0.84

**COC(=O)C[C@@H](O)C(N)=O**

1: C1-O2-C3-O4 -1°; O2-C3-C5-C6 166°; C3-C5-C6-O7 62°; C5-C6-O7-H17 -60°; C5-C6-C8-N9 -128°; hydrogen bond O7-H···O4 2.03 Å | 0.00
2: C1-O2-C3-O4 -1°; O2-C3-C5-C6 -157°; C3-C5-C6-O7 -63°; C5-C6-O7-H17 51°; C5-C6-C8-N9 -150°; hydrogen bond O7-H···O4 1.99 Å | 0.09
3: C1-O2-C3-O4 1°; O2-C3-C5-C6 -168°; C3-C5-C6-O7 158°; C5-C6-O7-H17 120°; C5-C6-C8-N9 65°; hydrogen bond O7-H···O10 1.92 Å; hydrogen bond N9-H···O4 1.98 Å | 0.14
4: C1-O2-C3-O4 3°; O2-C3-C5-C6 23°; C3-C5-C6-O7 -70°; C5-C6-O7-H17 54°; C5-C6-C8-N9 -151° | 2.99
5: C1-O2-C3-O4 3°; O2-C3-C5-C6 -30°; C3-C5-C6-O7 170°; C5-C6-O7-H17 111°; C5-C6-C8-N9 72°; hydrogen bond O7-H···O10 1.96 Å | 3.58